Electron affinities of radicals, calculated (isolated molecules, 298.15 K, ±0.02 eV)

| radical | anion | electron affinity (eV) |
| --- | --- | --- |
| [O]CC(Cl)C1CCC1 | [O-]CC(Cl)C1CCC1 | 2.346 |
| c1onc2c1[N]CO2 | c1onc2c1[N-]CO2 | 1.771 |
| C=C(C)[CH]C(=O)CO | C=C(C)[CH-]C(=O)CO | 2.166 |
| C=C(C)CC(=O)[CH]O | C=C(C)CC(=O)[CH-]O | 1.557 |
| C=C(C)CC(=O)C[O] | C=C(C)CC(=O)C[O-] | 2.445 |
| C=CS(=O)(=O)[CH]CC(C)(C)C | C=CS(=O)(=O)[CH-]CC(C)(C)C | 2.203 |
| [CH2]C(=O)Nc1ccc2nc(NC(C)=O)[nH]c2c1 | [CH2-]C(=O)Nc1ccc2nc(NC(C)=O)[nH]c2c1 | 1.884 |
| CC(=O)[N]c1ccc2nc(NC(C)=O)[nH]c2c1 | CC(=O)[N-]c1ccc2nc(NC(C)=O)[nH]c2c1 | 2.567 |
| CC(=O)[N]c1nc2ccc(NC(C)=O)cc2[nH]1 | CC(=O)[N-]c1nc2ccc(NC(C)=O)cc2[nH]1 | 3.080 |
| [CH2]C(=O)Nc1nc2ccc(NC(C)=O)cc2[nH]1 | [CH2-]C(=O)Nc1nc2ccc(NC(C)=O)cc2[nH]1 | 2.531 |
| CC(=O)NC1=Nc2ccc(NC(C)=O)cc2[N]1 | CC(=O)Nc1ccc2nc(NC(C)=O)[n-]c2c1 | 3.327 |